Reaction thermochemistry, calculated (isolated molecules, 298.15 K, ±4 kJ/mol)

reaction	reaction enthalpy (kJ/mol)
CN(C)CCc1nc(CN)ccc1F + O[N+](=O)[O-] → CN(C)CCc1nc(CN)cc([N+](=O)[O-])c1F + O	-93.2
CN(C)CCc1nc(CN)ccc1F + ClCl → CN(C)CC(Cl)c1nc(CN)ccc1F + Cl	-116.8
CN(C)CCc1nc(CN)ccc1F + C → CCN(C)C + Cc1nc(CN)ccc1F	14.1
CN(C)CCc1nc(CN)ccc1F + O[N+](=O)[O-] → CN(C)CCc1nc(CN)c([N+](=O)[O-])cc1F + O	-105.6